**Conformers, computed (gas phase, atoms numbered as in the SMILES, hydrogens last, from a machine-learned potential, ±0.004 eV)**

C#Cc1ccncc1NC:

conformer	shape	ΔE (eV)
1	C7-C8-N9-C10 -16°	0.000
2	C7-C8-N9-C10 -139°	0.178

18
C#Cc1ccncc1NC conformer 1, 0.000 eV
C 1.5206 -1.8938 2.1656
C 0.6633 -1.1994 1.6733
C -0.3091 -0.3764 1.0308
C -1.5704 -0.1640 1.5803
C -2.4812 0.6320 0.9032
N -2.2075 1.2068 -0.2708
C -1.0034 1.0053 -0.8016
C 0.0015 0.2320 -0.2014
N 1.2472 0.0839 -0.7572
C 1.4934 0.4260 -2.1395
H 2.2548 -2.5085 2.6248
H -1.8293 -0.6230 2.5232
H -3.4666 0.8114 1.3099
H -0.8195 1.4831 -1.7542
H 1.7852 -0.6773 -0.3798
H 0.8025 -0.0720 -2.8263
H 2.5081 0.1323 -2.3910
H 1.4103 1.5018 -2.2895

18
C#Cc1ccncc1NC conformer 2, 0.178 eV
C 2.4805 -0.4621 -1.5195
C 1.6075 -0.4074 -0.6873
C 0.6377 -0.3650 0.3612
C 0.8788 -1.1054 1.5266
C 0.0092 -1.0205 2.5952
N -1.0845 -0.2456 2.5776
C -1.3246 0.4375 1.4700
C -0.5195 0.4278 0.3172
N -0.8820 1.2271 -0.7566
C -0.7659 0.7376 -2.1262
H 3.2402 -0.5007 -2.2604
H 1.7614 -1.7254 1.5824
H 0.1863 -1.5842 3.5004
H -2.2202 1.0517 1.4682
H -1.7712 1.6682 -0.5884
H -1.0396 -0.3171 -2.2095
H 0.2439 0.8607 -2.5023
H -1.4380 1.3227 -2.7485

N#C[C@H](CC=O)CB(O)O:

conformer	shape	ΔE (eV)
1	C2-C3-C4-C5 163°; C3-C4-C5-O6 -8°; C2-C3-C7-B8 -59°; C3-C7-B8-O9 40°; C7-B8-O9-H17 2°	0.000
2	C2-C3-C4-C5 179°; C3-C4-C5-O6 6°; C2-C3-C7-B8 -146°; C3-C7-B8-O9 -148°; C7-B8-O9-H17 10°	0.075
3	C2-C3-C4-C5 71°; C3-C4-C5-O6 7°; C2-C3-C7-B8 59°; C3-C7-B8-O9 -158°; C7-B8-O9-H17 4°	0.089

18
N#C[C@H](CC=O)CB(O)O conformer 1, 0.000 eV
N -0.7630 -2.7803 0.6848
C -0.4595 -1.6634 0.7024
C -0.0630 -0.2537 0.6383
C -0.9943 0.5810 1.5169
C -0.4309 1.9433 1.8221
O 0.6903 2.2879 1.5429
C -0.0490 0.2237 -0.8232
B 0.9045 -0.5545 -1.8237
O 1.0988 -1.9019 -1.8435
O 1.5589 0.1946 -2.7511
H 0.9456 -0.1827 1.0496
H -1.1806 0.0948 2.4792
H -1.9720 0.7014 1.0439
H -1.1147 2.6277 2.3522
H -1.0710 0.1646 -1.2128
H 0.2306 1.2762 -0.8313
H 0.5878 -2.4051 -1.2053
H 2.0814 -0.3534 -3.3414

18
N#C[C@H](CC=O)CB(O)O conformer 2, 0.075 eV
N -1.1707 2.9368 -1.7403
C -0.9356 1.9280 -1.2256
C -0.6280 0.6669 -0.5410
C -1.3132 0.7051 0.8273
C -1.1214 -0.5223 1.6676
O -0.3990 -1.4479 1.3846
C 0.8952 0.4427 -0.4570
B 1.3084 -1.0807 -0.5492
O 2.3873 -1.6208 0.0899
O 0.6418 -1.8542 -1.4500
H -1.0653 -0.1370 -1.1354
H -2.3887 0.8670 0.7203
H -0.9470 1.5560 1.4116
H -1.6952 -0.5333 2.6101
H 1.3680 0.9438 -1.3059
H 1.2889 0.9330 0.4364
H 2.7966 -1.0305 0.7205
H 0.9780 -2.7524 -1.4640

18
N#C[C@H](CC=O)CB(O)O conformer 3, 0.089 eV
N -0.9701 -2.0704 1.6606
C -0.8904 -1.0472 1.1279
C -0.7247 0.2514 0.4617
C -1.0207 0.1252 -1.0314
C -2.4792 -0.0932 -1.3276
O -3.3512 -0.0506 -0.4952
C 0.6760 0.8131 0.7573
B 1.9141 -0.0683 0.3173
O 3.1501 0.0756 0.8778
O 1.7770 -0.9834 -0.6785
H -1.4773 0.9125 0.8933
H -0.7231 1.0461 -1.5430
H -0.4368 -0.6743 -1.4866
H -2.7221 -0.2862 -2.3867
H 0.7461 1.0198 1.8280
H 0.7570 1.7876 0.2643
H 3.1828 0.7076 1.5951
H 2.5926 -1.4655 -0.8344

C=CCOCS(C)(=O)=O:

conformer	shape	ΔE (eV)
1	C1-C2-C3-O4 -119°; C2-C3-O4-C5 69°; C3-O4-C5-S6 87°; O4-C5-S6-C7 58°	0.000
2	C1-C2-C3-O4 -7°; C2-C3-O4-C5 -79°; C3-O4-C5-S6 -89°; O4-C5-S6-C7 -59°	0.032
3	C1-C2-C3-O4 126°; C2-C3-O4-C5 177°; C3-O4-C5-S6 87°; O4-C5-S6-C7 58°	0.037
4	C1-C2-C3-O4 -120°; C2-C3-O4-C5 -176°; C3-O4-C5-S6 89°; O4-C5-S6-C7 60°	0.051

19
C=CCOCS(C)(=O)=O conformer 1, 0.000 eV
C -2.1296 1.2356 -1.8688
C -0.8002 1.2484 -1.9553
C 0.0481 0.0799 -1.5747
O 0.9502 0.4144 -0.5036
C 0.3270 0.6397 0.7208
S 0.0868 -0.8734 1.6582
C 1.7255 -1.5059 1.8254
O -0.6611 -1.7955 0.8499
O -0.4010 -0.4874 2.9504
H -2.6544 0.3582 -1.5134
H -2.7241 2.0902 -2.1577
H -0.2807 2.1334 -2.3037
H 0.7052 -0.2098 -2.3918
H -0.5664 -0.7745 -1.2925
H -0.6716 1.0780 0.6371
H 0.9594 1.2856 1.3277
H 2.1546 -1.6275 0.8353
H 2.3099 -0.8220 2.4341
H 1.6225 -2.4673 2.3224

19
C=CCOCS(C)(=O)=O conformer 2, 0.032 eV
C 2.8963 -0.5055 0.6890
C 1.9550 -0.3591 1.6179
C 0.4895 -0.5746 1.3972
O 0.1634 -0.8124 0.0295
C 0.1203 0.3431 -0.7480
S -1.5131 1.0903 -0.7520
C -2.5360 -0.1993 -1.3863
O -1.9015 1.3334 0.6086
O -1.4730 2.1678 -1.6972
H 2.6457 -0.8060 -0.3186
H 3.9372 -0.3363 0.9195
H 2.2275 -0.0671 2.6258
H 0.1579 -1.4630 1.9341
H -0.0887 0.2702 1.7765
H 0.7938 1.1327 -0.4052
H 0.3526 0.0896 -1.7814
H -2.4193 -1.0757 -0.7557
H -2.2527 -0.4052 -2.4145
H -3.5549 0.1771 -1.3391

19
C=CCOCS(C)(=O)=O conformer 3, 0.037 eV
C 0.3278 -1.6602 2.8345
C 0.9213 -1.6567 1.6435
C 0.1864 -1.4038 0.3738
O 0.8591 -0.3398 -0.3153
C 0.3160 -0.0468 -1.5603
S -1.0280 1.1438 -1.4635
C -0.2567 2.5405 -0.7110
O -1.3880 1.4713 -2.8124
O -2.0169 0.6421 -0.5517
H 0.8798 -1.8754 3.7375
H -0.7296 -1.4532 2.9322
H 1.9820 -1.8579 1.5547
H -0.8510 -1.1329 0.5680
H 0.2066 -2.2907 -0.2694
H -0.1161 -0.9150 -2.0682
H 1.0828 0.4023 -2.1899
H 0.1719 2.2288 0.2371
H -1.0479 3.2699 -0.5566
H 0.5005 2.9337 -1.3829

19
C=CCOCS(C)(=O)=O conformer 4, 0.051 eV
C -0.0605 1.6609 -3.1902
C 0.1065 1.4773 -1.8828
C 0.4421 0.1586 -1.2803
O -0.6156 -0.1942 -0.3751
C -0.3765 -1.3700 0.3269
S 0.5108 -1.0853 1.8638
C -0.5715 -0.0058 2.7446
O 0.5749 -2.3454 2.5453
O 1.7132 -0.3592 1.5679
H -0.2764 2.6369 -3.5992
H 0.0213 0.8365 -3.8861
H 0.0164 2.3103 -1.1966
H 1.3826 0.2098 -0.7296
H 0.5199 -0.6101 -2.0546
H 0.2344 -2.0947 -0.2196
H -1.3279 -1.8256 0.5976
H -0.7578 0.8733 2.1348
H -0.0448 0.2619 3.6573
H -1.4912 -0.5353 2.9759

CC(=O)O[C@H]1C[C@H]1/C=C/CCO:

conformer	shape	ΔE (eV)
1	C1-C2-O4-C5 179°; C2-O4-C5-C6 89°; C6-C7-C8-C9 -20°; C8-C9-C10-C11 -99°; C9-C10-C11-O12 60°	0.000
2	C1-C2-O4-C5 178°; C2-O4-C5-C6 -159°; C6-C7-C8-C9 -152°; C8-C9-C10-C11 -108°; C9-C10-C11-O12 63°	0.022
3	C1-C2-O4-C5 176°; C2-O4-C5-C6 -148°; C6-C7-C8-C9 -150°; C8-C9-C10-C11 23°; C9-C10-C11-O12 61°	0.027
4	C1-C2-O4-C5 173°; C2-O4-C5-C6 -147°; C6-C7-C8-C9 -19°; C8-C9-C10-C11 -127°; C9-C10-C11-O12 65°	0.071
5	C1-C2-O4-C5 176°; C2-O4-C5-C6 -158°; C6-C7-C8-C9 164°; C8-C9-C10-C11 15°; C9-C10-C11-O12 62°	0.097

CC(=O)O[C@H]1C[C@@H]1/C=C\CCO:

conformer	shape	ΔE (eV)
1	C1-C2-O4-C5 176°; C2-O4-C5-C6 -156°; C6-C7-C8-C9 151°; C8-C9-C10-C11 89°; C9-C10-C11-O12 -72°; hydrogen bond O12-H···O3 2.14 Å	0.000
2	C1-C2-O4-C5 179°; C2-O4-C5-C6 -151°; C6-C7-C8-C9 163°; C8-C9-C10-C11 -97°; C9-C10-C11-O12 62°	0.107
3	C1-C2-O4-C5 180°; C2-O4-C5-C6 -152°; C6-C7-C8-C9 161°; C8-C9-C10-C11 93°; C9-C10-C11-O12 178°	0.140
4	C1-C2-O4-C5 179°; C2-O4-C5-C6 -157°; C6-C7-C8-C9 63°; C8-C9-C10-C11 103°; C9-C10-C11-O12 -63°	0.166
5	C1-C2-O4-C5 -178°; C2-O4-C5-C6 95°; C6-C7-C8-C9 -140°; C8-C9-C10-C11 -107°; C9-C10-C11-O12 62°	0.187

COCN[C@H](C(=O)O)c1ccc(Cl)cc1:

conformer	shape	ΔE (eV)
1	C1-O2-C3-N4 80°; O2-C3-N4-C5 55°; C3-N4-C5-C6 -78°; N4-C5-C6-O7 -37°; C5-C6-O8-H23 177°	0.000
2	C1-O2-C3-N4 176°; O2-C3-N4-C5 -64°; C3-N4-C5-C6 -91°; N4-C5-C6-O7 163°; C5-C6-O8-H23 4°; hydrogen bond O8-H···N4 1.93 Å	0.040
3	C1-O2-C3-N4 177°; O2-C3-N4-C5 -58°; C3-N4-C5-C6 -68°; N4-C5-C6-O7 -20°; C5-C6-O8-H23 176°	0.052
4	C1-O2-C3-N4 -175°; O2-C3-N4-C5 58°; C3-N4-C5-C6 -171°; N4-C5-C6-O7 -141°; C5-C6-O8-H23 178°	0.065
5	C1-O2-C3-N4 177°; O2-C3-N4-C5 -59°; C3-N4-C5-C6 -67°; N4-C5-C6-O7 143°; C5-C6-O8-H23 -176°	0.090